Distorted molecules: computed positions (Å) and forces (eV/Å, ±0.009); atoms in the order of the SMILES, hydrogens last

COC(=O)[C@H]1N[C@@H]1CF:

Energy above the relaxed shape: 1.093 eV

atom x y z Fx Fy Fz
C1 2.310 -1.480 -1.525 -1.446 0.695 -7.291
O2 0.960 -1.294 -1.127 0.373 -0.255 0.669
C3 0.891 -0.583 -0.013 1.981 1.824 1.035
O4 1.879 -0.083 0.552 -1.766 -1.101 -0.841
C5 -0.478 -0.326 0.412 -1.751 -0.598 0.627
N6 -0.755 0.087 1.825 4.004 0.996 0.079
C7 -0.910 1.057 0.724 -0.683 -1.481 0.151
C8 -2.295 1.458 0.511 -2.291 1.638 1.629
F9 -2.541 1.868 -0.759 0.216 0.269 -1.359
H10 2.722 -0.512 -1.986 -0.504 -1.328 1.127
H11 2.933 -1.896 -0.855 1.767 -1.212 2.574
H12 2.216 -2.211 -2.510 0.277 1.654 2.663
H13 -1.225 -1.026 0.078 -0.011 -0.008 -0.411
H14 0.293 0.274 2.154 -2.715 -0.470 -0.289
H15 -0.229 1.812 0.531 1.580 1.219 0.104
H16 -3.006 0.660 0.715 0.178 -0.207 0.263
H17 -2.605 2.370 1.168 0.791 -1.633 -0.727

O=COCB(O)O:

Energy above the relaxed shape: 2.100 eV

atom x y z Fx Fy Fz
O1 0.259 -0.833 -1.677 0.342 2.060 0.772
C2 -0.648 -1.283 -1.039 -0.059 -7.347 -4.213
O3 -1.402 -0.924 -0.090 0.415 3.556 0.955
C4 -0.983 0.503 0.262 4.789 -1.015 -4.537
B5 0.649 0.633 0.554 -0.148 -5.533 2.057
O6 1.489 1.625 0.334 -0.495 2.007 -0.855
O7 1.212 -0.588 1.290 0.837 3.865 -1.455
H8 -0.954 -2.447 -1.424 0.278 2.710 1.385
H9 -1.167 1.245 -0.521 -1.036 -0.481 0.229
H10 -1.407 0.525 1.117 -3.438 1.406 5.636
H11 1.024 2.359 -0.124 0.804 -0.582 0.394
H12 2.193 -0.365 1.450 -2.286 -0.644 -0.369